## Electron affinities of radicals (computed, isolated molecules, 298.15 K, ±2 kJ/mol)

| radical | anion | electron affinity (kJ/mol) |
| --- | --- | --- |
| C=CCNC=C[CH]C#N | C=CCNC=C[CH-]C#N | 125 |
| C=CCNC=C[CH]C(=O)O | C=CCNC=C[CH-]C(=O)O | 152 |
| C=CC[N]C=CCC#N | C=CC[N-]C=CCC#N | 178 |